A relaxed molecule, computed positions (Å). Atoms in no particular order

{"atoms": ["H", "C", "C", "C", "C", "H", "C", "H", "O", "H", "H", "H", "H", "H", "H", "H", "C", "H", "C", "S", "H", "O", "H", "H", "C", "H", "H"],
 "positions": [[-1.166, 3.269, 0.445], [-1.523, 1.096, -1.227], [-0.655, 2.354, 0.749], [0.98, -1.354, -0.443], [0.598, -0.374, 0.375], [-2.02, 1.991, -1.603], [-1.453, 1.133, 0.298], [1.359, 0.323, 0.708], [3.37, -0.342, -0.461], [-2.089, 0.227, -1.569], [-3.457, 0.346, 0.573], [4.26, -3.054, -0.636], [0.308, -2.093, -0.86], [3.253, -2.801, 0.821], [-0.818, -0.124, 1.923], [2.624, -3.76, -0.562], [-2.867, 1.215, 0.869], [-0.55, 2.374, 1.835], [3.248, -2.924, -0.258], [2.636, -1.447, -1.006], [0.341, 2.371, 0.307], [2.599, -1.664, -2.423], [-0.529, 1.049, -1.671], [-1.424, -1.013, 0.525], [-0.808, -0.164, 0.829], [-3.374, 2.108, 0.505], [-2.846, 1.258, 1.959]]}

Bonds of each atom but hydrogen, with their lengths:
C2: H6 1.091, C7 1.527, H10 1.092, H23 1.090
C3: H1 1.091, C7 1.527, H18 1.091, H21 1.090
C4: C5 1.332, H13 1.082, S20 1.752
C5: C4 1.332, H8 1.084, C25 1.492
C7: C2 1.527, C3 1.527, C17 1.527, C25 1.543
O9: S20 1.434
C17: C7 1.527, H11 1.091, H26 1.089, H27 1.091
C19: H12 1.088, H14 1.086, H16 1.087, S20 1.765
S20: C4 1.752, O9 1.434, C19 1.765, O22 1.434
O22: S20 1.434
C25: C5 1.492, C7 1.543, H15 1.095, H24 1.092

Double bonds: C4=C5, O9=S20, S20=O22

SMILES: CC(C)(C)C/C=C/S(C)(=O)=O

Atoms in the order of the SMILES: C2, C7, C17, C3, C25, C5, C4, S20, C19, O22, O9